# Vibrations of N#C/C=C(\C1CC1)C(F)(F)F, C7H6F3N (calculated, isolated molecules, harmonic)

Vibrational wavenumbers, cm⁻¹: 44, 64, 124, 137, 185, 243, 268, 319, 333, 384, 472, 491, 550, 576, 682, 724, 758, 823, 835, 860, 908, 910, 969, 1055, 1071, 1091, 1133, 1138, 1187, 1211, 1218, 1253, 1322, 1359, 1467, 1481, 1517, 1695, 2274, 3159, 3162, 3199, 3223, 3249, 3260
Zero-point energy: 74.9 kcal/mol
Entropy at 298.15 K (vibrations below 60 cm^-1 counted as 60): 418.8 J/(mol K)
Rotational constants (GHz): 1.720, 0.815, 0.643